## Bond strengths (computed, gas phase, 298.15 K, some bonds left out, ±0.5 kcal/mol)

### CCC(O)C(O)SC

bond	radicals formed	bond dissociation enthalpy (kcal/mol)
O-H	CCC([O])C(O)SC + [H]	106.9
O-H	CCC(O)C([O])SC + [H]	103.8
C-H	[CH2]CC(O)C(O)SC + [H]	101.4
C-O	CC[CH]C(O)SC + [OH]	96.4
C-H	[CH2]SC(O)C(O)CC + [H]	94.7
C-H	CC[C](O)C(O)SC + [H]	94.2
C-H	CCC(O)[C](O)SC + [H]	93.8
C-O	CCC(O)[CH]SC + [OH]	92.4
C-C	[CH3] + [CH2]C(O)C(O)SC	90.6
C-C	[CH2]C + CSC(O)[CH]O	86.3
C-C	CC[CH]O + CS[CH]O	83.3
C-S	CCC(O)C(O)[S] + [CH3]	75.3
C-S	CCC(O)[CH]O + C[S]	70.9

### CCCC(O)CO

bond	radicals formed	bond dissociation enthalpy (kcal/mol)
O-H	CCCC([O])CO + [H]	105.8
O-H	CCCC(O)C[O] + [H]	105.5
C-H	[CH2]CCC(O)CO + [H]	101.3
C-H	CC[CH]C(O)CO + [H]	99.5
C-H	C[CH]CC(O)CO + [H]	98.0
C-O	CCC[CH]CO + [OH]	97.6
C-O	[CH2]C(O)CCC + [OH]	96.1
C-H	CCCC(O)[CH]O + [H]	94.5
C-H	CCC[C](O)CO + [H]	93.4
C-C	[CH3] + [CH2]CC(O)CO	88.9
C-C	[CH2]C + [CH2]C(O)CO	88.8
C-C	[CH2]CC + O[CH]CO	85.8
C-C	CCC[CH]O + [CH2]O	85.2

### CN(C)C(O)C(O)CF

bond	radicals formed	bond dissociation enthalpy (kcal/mol)
C-F	[CH2]C(O)C(O)N(C)C + [F]	113.7
O-H	CN(C)C(O)C([O])CF + [H]	108.6
O-H	CN(C)C([O])C(O)CF + [H]	106.3
C-H	CN(C)C(O)C(O)[CH]F + [H]	101.6
C-O	CN(C)C(O)[CH]CF + [OH]	98.6
C-H	CN(C)[C](O)C(O)CF + [H]	93.7
C-H	[CH2]N(C)C(O)C(O)CF + [H]	93.6
C-O	CN(C)[CH]C(O)CF + [OH]	93.5
C-H	CN(C)C(O)[C](O)CF + [H]	92.5
C-C	CN(C)C(O)[CH]O + [CH2]F	88.0
C-C	CN(C)[CH]O + O[CH]CF	83.2
C-N	C[N]C + O[CH]C(O)CF	80.3
C-N	[CH3] + C[N]C(O)C(O)CF	80.1

### CN(C)C(O)C(O)CO

bond	radicals formed	bond dissociation enthalpy (kcal/mol)
O-H	CN(C)C(O)C(O)C[O] + [H]	107.3
O-H	CN(C)C(O)C([O])CO + [H]	107.1
O-H	CN(C)C([O])C(O)CO + [H]	105.3
C-O	CN(C)C(O)[CH]CO + [OH]	98.4
C-O	[CH2]C(O)C(O)N(C)C + [OH]	97.6
C-H	[CH2]N(C)C(O)C(O)CO + [H]	95.2
C-H	CN(C)C(O)[C](O)CO + [H]	94.2
C-H	CN(C)C(O)C(O)[CH]O + [H]	93.8
C-O	CN(C)[CH]C(O)CO + [OH]	93.4
C-H	CN(C)[C](O)C(O)CO + [H]	92.6
C-C	CN(C)C(O)[CH]O + [CH2]O	85.3
C-C	CN(C)[CH]O + O[CH]CO	84.1
C-N	C[N]C + O[CH]C(O)CO	79.8
C-N	[CH3] + C[N]C(O)C(O)CO	77.9